# Calculated reaction thermochemistry (isolated molecules, 298.15 K, ±0.5 to 1.1 kcal/mol)

| reaction | ΔH (kcal/mol) | ΔG (kcal/mol) | log10 K |
| --- | --- | --- | --- |
| COC(=O)CC(=O)Nc1cccc(CO)c1 + C ⇌ CCC(=O)OC + O=CNc1cccc(CO)c1 | 8.8 | 5.8 | -4.2 |
| COC(=O)CC(=O)Nc1cccc(CO)c1 + ClCl ⇌ COC(=O)C(Cl)C(=O)Nc1cccc(CO)c1 + Cl | -22.2 | -21.4 | 15.7 |
| COC(=O)CC(=O)Nc1cccc(CO)c1 + O[N+](=O)[O-] ⇌ COC(=O)CC(=O)Nc1cccc(CO)c1[N+](=O)[O-] + O | -27.0 | -24.2 | 17.7 |
| COC(=O)CC(=O)Nc1cccc(CO)c1 + O ⇌ COC(=O)CC(=O)O + Nc1cccc(CO)c1 | 5.1 | 3.1 | -2.3 |
| COC(=O)CC(=O)Nc1cccc(CO)c1 + O[N+](=O)[O-] ⇌ COC(=O)CC(=O)Nc1cc(CO)ccc1[N+](=O)[O-] + O | -28.3 | -26.3 | 19.3 |
| COC(=O)CC(=O)Nc1cccc(CO)c1 ⇌ COC(=O)CC(=O)Nc1cccc(C=O)c1 + [H][H] | 13.6 | 5.3 | -3.9 |
| COC(=O)CC(=O)Nc1cccc(CO)c1 + ClCl ⇌ COC(=O)CC(=O)Nc1cccc(CO)c1Cl + Cl | -29.4 | -28.0 | 20.6 |
| COC(=O)CC(=O)Nc1cccc(CO)c1 + C ⇌ CC(=O)Nc1cccc(CO)c1 + COC(C)=O | 2.9 | -1.1 | 0.8 |
| CN(C)CNS(=O)(=O)Cc1ccccc1 + O[N+](=O)[O-] ⇌ CN(C)CNS(=O)(=O)Cc1ccc([N+](=O)[O-])cc1 + O | -30.6 | -29.1 | 21.3 |
| CN(C)CNS(=O)(=O)Cc1ccccc1 + ClCl ⇌ CN(CCl)CNS(=O)(=O)Cc1ccccc1 + Cl | -34.1 | -33.5 | 24.6 |
| CN(C)CNS(=O)(=O)Cc1ccccc1 + O[N+](=O)[O-] ⇌ CN(C)CNS(=O)(=O)Cc1ccccc1[N+](=O)[O-] + O | -26.4 | -24.4 | 17.9 |
| CN(C)CNS(=O)(=O)Cc1ccccc1 + ClCl ⇌ CN(C)CNS(=O)(=O)Cc1ccccc1Cl + Cl | -29.6 | -29.0 | 21.3 |
| CN(C)CNS(=O)(=O)Cc1ccccc1 + ClCl ⇌ CN(C)CNS(=O)(=O)Cc1cccc(Cl)c1 + Cl | -29.7 | -28.8 | 21.1 |
| CN(C)CNS(=O)(=O)Cc1ccccc1 + ClCl ⇌ CN(C)CNS(=O)(=O)C(Cl)c1ccccc1 + Cl | -24.2 | -23.6 | 17.3 |
| CN(C)CNS(=O)(=O)Cc1ccccc1 + C ⇌ CN(C)CNS(C)(=O)=O + Cc1ccccc1 | 3.4 | -0.3 | 0.2 |
| C#CCC(=O)C=CCCN + Br ⇌ C#CCC(=O)C(Br)CCCN | -13.0 | -2.7 | 1.9 |
| C#CCC(=O)C=CCCN + ClCl ⇌ C#CCC(=O)C=CC(Cl)CN + Cl | -29.5 | -29.2 | 21.4 |
| C#CCC(=O)C=CCCN + CN ⇌ C#CCC(C=CCCN)=NC + O | -0.6 | 0.6 | -0.4 |
| C#CCC(=O)C=CCCN + O ⇌ C#CCC(=O)CC(O)CCN | -11.7 | 0.1 | -0.1 |
| C#CCC(=O)C=CCCN + BrBr ⇌ C#CCC(=O)C(Br)C(Br)CCN | -24.9 | -12.9 | 9.4 |
| C#CCC(=O)C=CCCN + Br ⇌ C#CCC(=O)CC(Br)CCN | -16.0 | -4.6 | 3.4 |
| C#CCC(=O)C=CCCN + C#N ⇌ C#CCC(O)(C#N)C=CCCN | -7.0 | 3.9 | -2.8 |
| C#CCC(=O)C=CCCN + ClCl ⇌ C#CC(Cl)C(=O)C=CCCN + Cl | -24.3 | -24.0 | 17.6 |
| C=CC(F)OC(C)=N + C=CC=C ⇌ CC(=N)OC(F)C1CC=CCC1 | -41.8 | -26.8 | 19.6 |
| C=CC(F)OC(C)=N + C ⇌ C=C + CC(=N)OC(C)F | 2.0 | 1.3 | -0.9 |
| C=CC(F)OC(C)=N + Cl ⇌ CC(=N)OC(F)C(C)Cl | -17.1 | -6.1 | 4.5 |
| C=CC(F)OC(C)=N + ClCl ⇌ C=CC(F)(Cl)OC(C)=N + Cl | -26.6 | -25.5 | 18.7 |
| C=CC(F)OC(C)=N + [H][H] ⇌ CCC(F)OC(C)=N | -33.0 | -24.2 | 17.7 |
| C=CC(F)OC(C)=N + Br ⇌ CC(=N)OC(F)CCBr | -19.0 | -7.8 | 5.7 |
| C=CC(F)OC(C)=N + Cl ⇌ CC(=N)OC(F)CCCl | -16.8 | -5.8 | 4.3 |
| C=CC(F)OC(C)=N + C ⇌ C=CC(F)OC=N + CC | 9.1 | 8.6 | -6.3 |
| C=CN1CCC(C(C)(C)C)CC1=O + C ⇌ C=CN1CCC(C)CC1=O + CC(C)C | 2.6 | 0.5 | -0.4 |
| C=CN1CCC(C(C)(C)C)CC1=O + O ⇌ CC(O)N1CCC(C(C)(C)C)CC1=O | -13.2 | -1.4 | 1.1 |
| C=CN1CCC(C(C)(C)C)CC1=O + O ⇌ CC(C)(C)C1CCN(CCO)C(=O)C1 | -7.4 | 4.1 | -3.0 |
| C=CN1CCC(C(C)(C)C)CC1=O + Br ⇌ CC(Br)N1CCC(C(C)(C)C)CC1=O | -16.6 | -5.6 | 4.1 |
| C=CN1CCC(C(C)(C)C)CC1=O + [H][H] ⇌ CCN1CCC(C(C)(C)C)CC1=O | -26.8 | -18.5 | 13.5 |
| C=CN1CCC(C(C)(C)C)CC1=O + BrBr ⇌ CC(C)(C)C1CCN(C(Br)CBr)C(=O)C1 | -27.2 | -15.4 | 11.3 |
| C=CN1CCC(C(C)(C)C)CC1=O + Cl ⇌ CC(Cl)N1CCC(C(C)(C)C)CC1=O | -14.3 | -3.6 | 2.6 |
| C=CN1CCC(C(C)(C)C)CC1=O + ClCl ⇌ C=CN1CCC(C(C)(C)C)C(Cl)C1=O + Cl | -25.4 | -24.3 | 17.8 |
| COc1ccc2cc(Cc3ccccc3)oc2c1 + ClCl ⇌ COc1cc2oc(Cc3ccccc3)cc2cc1Cl + Cl | -27.2 | -26.6 | 19.5 |
| COc1ccc2cc(Cc3ccccc3)oc2c1 + ClCl ⇌ COc1ccc2cc(C(Cl)c3ccccc3)oc2c1 + Cl | -26.6 | -25.8 | 18.9 |
| COc1ccc2cc(Cc3ccccc3)oc2c1 + ClCl ⇌ COc1ccc2cc(Cc3ccccc3Cl)oc2c1 + Cl | -29.5 | -28.6 | 21.0 |
| COc1ccc2cc(Cc3ccccc3)oc2c1 + C ⇌ COc1ccc2cc(C)oc2c1 + Cc1ccccc1 | 2.4 | -1.0 | 0.8 |
| COc1ccc2cc(Cc3ccccc3)oc2c1 + ClCl ⇌ ClCOc1ccc2cc(Cc3ccccc3)oc2c1 + Cl | -29.8 | -28.9 | 21.2 |
| COc1ccc2cc(Cc3ccccc3)oc2c1 + O[N+](=O)[O-] ⇌ COc1cc([N+](=O)[O-])c2cc(Cc3ccccc3)oc2c1 + O | -30.3 | -28.6 | 21.0 |
| COc1ccc2cc(Cc3ccccc3)oc2c1 + O[N+](=O)[O-] ⇌ COc1cc2oc(Cc3ccccc3)cc2cc1[N+](=O)[O-] + O | -25.2 | -23.8 | 17.5 |